Calculated positions (bohr), relaxed molecules. Atoms in no particular order

28
C8H16NO2P
H -5.297 -3.129 -4.430
H -3.856 3.533 0.512
C 4.162 -0.706 2.311
H -1.696 -0.657 5.404
H 3.558 -1.392 0.461
C 0.921 0.388 -4.392
O 3.151 3.623 1.237
H -2.530 4.029 3.545
H -3.384 -2.333 -7.035
H -3.825 -1.926 0.346
P -2.407 0.305 -3.426
H -0.609 -2.567 -0.288
H 2.590 -1.941 6.003
C -3.236 2.609 2.238
C -0.312 -0.359 3.915
H 1.531 2.696 1.144
C -3.383 -2.629 -4.998
O 7.119 2.734 2.269
H 1.024 0.873 -6.390
C -2.021 -1.064 -0.221
H 5.832 -1.759 2.859
H -2.118 -4.198 -4.559
H -4.856 1.645 3.099
H 1.850 -1.432 -4.104
C 4.981 2.037 1.968
N -1.205 0.825 1.650
H 1.928 1.847 -3.344
C 2.088 -1.058 4.231

Bonds of each atom but hydrogen, with their lengths:
C3: H5 2.063, H21 2.049, C25 2.883, C28 2.848
C6: P11 3.466, H19 2.059, H24 2.064, H27 2.059
O7: H16 1.869, C25 2.530
P11: C6 3.466, C17 3.469, C20 3.506
C14: H2 2.054, H8 2.055, H23 2.072, N26 2.766
C15: H4 2.055, N26 2.707, C28 2.520
C17: H1 2.058, H9 2.058, P11 3.469, H22 2.063
O18: C25 2.269
C20: H10 2.078, P11 3.506, H12 2.063, N26 2.781
C25: C3 2.883, O7 2.530, O18 2.269
N26: C14 2.766, C15 2.707, C20 2.781
C28: C3 2.848, H13 2.042, C15 2.520

Double bonds: C15=C28, O18=C25

SMILES: CN(/C=C\CC(=O)O)CP(C)C

Atoms in the order of the SMILES: C14, N26, C15, C28, C3, C25, O18, O7, C20, P11, C6, C17

---

20
C7H10O3
H 2.956 -2.815 5.868
H 0.851 -0.320 6.608
C -1.500 1.621 -4.387
H -3.017 2.228 -3.119
H 0.746 -1.900 -4.878
O 0.520 3.358 -4.342
C -0.646 -1.003 -3.673
O 0.941 -1.370 2.827
H -0.237 4.796 -0.782
H 3.670 0.325 4.864
H -3.902 -4.491 0.391
C 2.177 -1.033 5.210
C -2.261 -3.274 0.408
H -2.207 1.624 -6.318
C -1.440 -2.166 -1.653
H 1.937 2.245 -0.842
C -1.025 -2.971 2.896
H 2.856 5.264 -2.009
O -1.721 -4.042 4.783
C 1.306 3.929 -1.851

Bonds of each atom but hydrogen, with their lengths:
C3: H4 2.068, O6 2.665, C7 2.850, H14 2.056
O6: C3 2.665, C20 2.674
C7: C3 2.850, H5 2.048, C15 2.462
O8: C12 2.706, C17 2.536
C12: H1 2.053, H2 2.055, O8 2.706, H10 2.048
C13: H11 2.043, C15 2.480, C17 2.795
C15: C7 2.462, C13 2.480
C17: O8 2.536, C13 2.795, O19 2.279
O19: C17 2.279
C20: O6 2.674, H9 2.068, H16 2.062, H18 2.052

Double bonds: C7=C15, C13=C15, C17=O19

SMILES: COCC=C=CC(=O)OC

Atoms in the order of the SMILES: C20, O6, C3, C7, C15, C13, C17, O19, O8, C12

---

22
C8H10O4
H -4.147 0.369 3.894
C -5.638 0.780 -3.373
O -5.110 1.473 -0.957
O -1.030 2.269 2.921
H -4.481 -2.339 -5.777
C -2.568 0.077 2.611
O 2.981 -1.187 3.285
H -1.756 -3.671 -1.552
H -1.537 -1.612 3.184
C 3.054 0.477 1.741
C 1.017 2.433 1.265
O 4.994 0.861 0.157
C -3.484 -0.287 -0.013
H 8.444 -0.327 -0.939
H -6.917 1.989 -4.383
H 6.403 -2.802 0.113
C 7.046 -0.881 0.451
H 1.852 4.295 1.523
H 0.442 2.273 -0.717
C -4.399 -1.374 -3.991
H 7.816 -0.753 2.351
C -2.983 -2.066 -1.793

Bonds of each atom but hydrogen, with their lengths:
C2: O3 2.568, H15 2.029, C20 2.561
O3: C2 2.568, C13 2.575
O4: C6 2.696, C11 2.638
C6: H1 2.055, O4 2.696, H9 2.060, C13 2.803
O7: C10 2.271
C10: O7 2.271, C11 2.864, O12 2.534
C11: O4 2.638, C10 2.864, H18 2.057, H19 2.070
O12: C10 2.534, C17 2.708
C13: O3 2.575, C6 2.803, C22 2.566
C17: O12 2.708, H14 2.048, H16 2.054, H21 2.054
C20: C2 2.561, H5 2.032, C22 2.705
C22: H8 2.035, C13 2.566, C20 2.705

Double bond: O7=C10
Aromatic bonds: C2:O3, C2:C20, O3:C13, C13:C22, C20:C22

SMILES: COC(=O)COCc1ccco1

Atoms in the order of the SMILES: C17, O12, C10, O7, C11, O4, C6, C13, C22, C20, C2, O3

---

14
C5H7NO
C -2.162 0.431 -2.328
C -0.794 -0.109 -0.581
N 0.375 -2.511 2.864
H -3.967 -0.547 -5.730
C -3.848 1.034 -4.421
O 2.214 -2.787 4.747
H 3.269 2.484 0.373
H 3.178 1.858 3.672
H -5.742 1.440 -3.728
H -3.168 2.677 -5.452
H 1.599 -4.224 5.668
H 4.914 -0.138 1.680
C 3.211 1.011 1.797
C 0.922 -0.620 1.437

Bonds of each atom but hydrogen, with their lengths:
C1: C2 2.284, C5 2.754
C2: C1 2.284, C14 2.698
N3: O6 2.646, C14 2.431
C5: C1 2.754, H4 2.056, H9 2.057, H10 2.055
O6: N3 2.646, H11 1.814
C13: H7 2.050, H8 2.058, H12 2.058, C14 2.834
C14: C2 2.698, N3 2.431, C13 2.834

Double bond: N3=C14
Triple bond: C1#C2

SMILES: CC#C/C(C)=N/O

Atoms in the order of the SMILES: C5, C1, C2, C14, C13, N3, O6

---

17
C6H6O5
O 4.555 0.675 2.514
H -0.602 3.044 -1.612
O 0.951 3.656 -2.401
C -3.062 -0.816 -0.066
O 5.065 3.393 -1.602
C -0.810 -2.365 -0.418
C 1.547 -1.551 0.061
H 0.866 1.816 2.216
H 3.107 -2.852 -0.189
O -5.798 -4.425 0.004
C -5.579 -2.176 0.265
C 2.366 0.980 1.065
O -3.114 1.498 -0.042
H 5.882 1.526 1.586
H -1.131 -4.302 -0.972
H -7.167 -0.911 0.715
C 2.925 2.806 -1.123

Bonds of each atom but hydrogen, with their lengths:
O1: C12 2.643, H14 1.829
O3: H2 1.846, C17 2.500
C4: C6 2.756, C11 2.880, O13 2.315
O5: C17 2.270
C6: C4 2.756, C7 2.539, H15 2.040
C7: C6 2.539, H9 2.047, C12 2.843
O10: C11 2.275
C11: C4 2.880, O10 2.275, H16 2.080
C12: O1 2.643, C7 2.843, H8 2.067, C17 2.904
O13: C4 2.315
C17: O3 2.500, O5 2.270, C12 2.904

Double bonds: C4=O13, O5=C17, C6=C7, O10=C11

SMILES: O=CC(=O)/C=C\[C@@H](O)C(=O)O

Atoms in the order of the SMILES: O10, C11, C4, O13, C6, C7, C12, O1, C17, O5, O3

---

25
C11H12O2
H -1.226 4.038 1.350
H 1.415 -1.806 -3.024
H 6.419 1.110 0.166
H -0.108 2.433 -4.077
C 2.905 1.752 2.813
C -1.357 2.480 -2.440
H -5.596 0.880 -0.044
C -4.853 -3.069 0.485
C -3.166 -5.043 0.074
H 0.404 -6.108 -1.527
C 2.479 2.752 0.312
C 5.123 0.586 3.367
H 0.351 5.877 -0.956
O 4.118 2.602 -1.358
C -0.343 -2.161 -2.041
H -3.066 3.494 -2.980
H 1.454 1.873 4.235
O 7.006 0.309 1.757
C -0.027 3.953 -0.321
H -3.611 -6.926 0.727
C -0.912 -4.582 -1.193
H -6.617 -3.413 1.454
C -4.274 -0.650 -0.359
C -2.017 -0.165 -1.630
H 5.497 -0.218 5.209

Bonds of each atom but hydrogen, with their lengths:
C5: C11 2.727, C12 2.566, H17 2.035
C6: H4 2.060, H16 2.059, C19 2.903, C24 2.844
C8: C9 2.629, H22 2.042, C23 2.627
C9: C8 2.629, H20 2.042, C21 2.626
C11: C5 2.727, O14 2.345, C19 2.850
C12: C5 2.566, O18 2.493, H25 2.044
O14: C11 2.345
C15: H2 2.045, C21 2.628, C24 2.637
O18: H3 1.875, C12 2.493
C19: H1 2.058, C6 2.903, C11 2.850, H13 2.061
C21: C9 2.626, H10 2.043, C15 2.628
C23: H7 2.046, C8 2.627, C24 2.635
C24: C6 2.844, C15 2.637, C23 2.635

Double bonds: C5=C12, C11=O14
Aromatic bonds: C8:C9, C8:C23, C9:C21, C15:C21, C15:C24, C23:C24

SMILES: O=C(/C=C\O)CCc1ccccc1

Atoms in the order of the SMILES: O14, C11, C5, C12, O18, C19, C6, C24, C15, C21, C9, C8, C23

---

22
C7H13NSi
H -4.193 -0.235 -2.677
H -0.845 4.499 5.531
C 2.681 -3.427 -2.363
H 2.106 -5.103 -1.309
H 1.431 -1.110 2.877
H 0.119 3.642 -3.377
C -1.166 1.799 2.524
H -3.308 2.326 5.924
C -1.359 2.516 5.276
Si 0.390 -0.793 -1.896
H -2.828 -2.207 -4.989
H 3.295 2.682 -3.088
C -2.831 -1.753 -2.978
C 0.279 -0.032 1.558
H -3.496 -3.410 -1.950
H 1.485 1.693 -5.709
H 4.563 -2.893 -1.715
C 1.420 2.072 -3.684
N 1.542 -0.243 8.178
C 0.253 0.985 6.914
H 2.821 -3.950 -4.352
H -2.359 2.942 1.303

Bonds of each atom but hydrogen, with their lengths:
C3: H4 2.062, Si10 3.522, H17 2.061, H21 2.061
C7: C9 2.850, C14 2.525, H22 2.054
C9: H2 2.064, C7 2.850, H8 2.063, C20 2.761
Si10: C3 3.522, C13 3.531, C14 3.539, C18 3.531
C13: H1 2.062, Si10 3.531, H11 2.062, H15 2.060
C14: H5 2.056, C7 2.525, Si10 3.539
C18: H6 2.062, Si10 3.531, H12 2.060, H16 2.061
N19: C20 2.183
C20: C9 2.761, N19 2.183

Double bond: C7=C14
Triple bond: N19#C20

SMILES: C[Si](C)(C)/C=C/CC#N

Atoms in the order of the SMILES: C3, Si10, C18, C13, C14, C7, C9, C20, N19

---

15
C4H8O3
H 4.310 -4.034 -2.556
H 5.103 -1.332 0.763
C 1.458 0.311 0.555
O -3.995 3.360 -1.435
O 2.858 -3.230 -1.836
H -1.295 -2.413 -0.248
H -3.258 2.379 -2.782
H -2.351 2.443 2.858
O -4.976 1.381 0.177
C -0.880 -0.618 0.640
H 4.489 0.332 -2.058
H 1.860 2.118 1.436
C -3.007 0.740 1.900
C 3.656 -0.959 -0.669
H -3.972 -0.477 3.257

Bonds of each atom but hydrogen, with their lengths:
C3: C10 2.517, H12 2.050, C14 2.818
O4: H7 1.822, O9 2.734
O5: H1 1.809, C14 2.675
O9: O4 2.734, C13 2.694
C10: C3 2.517, H6 2.045, C13 2.821
C13: H8 2.061, O9 2.694, C10 2.821, H15 2.062
C14: H2 2.070, C3 2.818, O5 2.675, H11 2.071

Double bond: C3=C10

SMILES: OC/C=C/COO

Atoms in the order of the SMILES: O5, C14, C3, C10, C13, O9, O4